# Conformers, calculated (isolated molecules, atoms numbered as in the SMILES, hydrogens last, ±0.1 kcal/mol)

## Cc1nnnn1CCC[C@H]1CC[C@]23CC[C@H]2SC[C@@H]3N1

conformer: shape | relative energy (kcal/mol)
1: N5-N6-C7-C8 -54°; N6-C7-C8-C9 -58°; C7-C8-C9-C10 -62°; C8-C9-C10-C11 174° | 0.00
2: N5-N6-C7-C8 -60°; N6-C7-C8-C9 -71°; C7-C8-C9-C10 74°; C8-C9-C10-C11 58° | 0.45
3: N5-N6-C7-C8 79°; N6-C7-C8-C9 -179°; C7-C8-C9-C10 -59°; C8-C9-C10-C11 176° | 1.89
4: N5-N6-C7-C8 -72°; N6-C7-C8-C9 -63°; C7-C8-C9-C10 -175°; C8-C9-C10-C11 171° | 3.10

## Cc1nnnn1CCC[C@H]1CC[C@]23CC[C@@H]2SC[C@H]3N1

1: N5-N6-C7-C8 -35°; N6-C7-C8-C9 -57°; C7-C8-C9-C10 -56°; C8-C9-C10-C11 -52°; C9 on C10 equatorial; C14 on C13 axial; C16 on C13 equatorial; C18 on C19 equatorial | 0.00
2: N5-N6-C7-C8 -71°; N6-C7-C8-C9 -74°; C7-C8-C9-C10 103°; C8-C9-C10-C11 178°; C9 on C10 equatorial; C14 on C13 axial; C16 on C13 equatorial; C18 on C19 equatorial | 1.21
3: N5-N6-C7-C8 64°; N6-C7-C8-C9 59°; C7-C8-C9-C10 88°; C8-C9-C10-C11 -178°; C9 on C10 equatorial; C14 on C13 axial; C16 on C13 equatorial; C18 on C19 equatorial | 1.29
4: N5-N6-C7-C8 70°; N6-C7-C8-C9 60°; C7-C8-C9-C10 -179°; C8-C9-C10-C11 176°; C9 on C10 equatorial; C14 on C13 axial; C16 on C13 equatorial; C18 on C19 equatorial | 1.39
5: N5-N6-C7-C8 -87°; N6-C7-C8-C9 179°; C7-C8-C9-C10 178°; C8-C9-C10-C11 170°; C9 on C10 equatorial; C14 on C13 axial; C16 on C13 equatorial; C18 on C19 equatorial | 1.61

## Cc1nnnn1CCC[C@H]1CC[C@]23CC[C@@H]2SC[C@@H]3N1

1: N5-N6-C7-C8 -92°; N6-C7-C8-C9 57°; C7-C8-C9-C10 75°; C8-C9-C10-C11 173°; C9 on C10 equatorial; C14 on C13 axial; C16 on C13 equatorial; C18 on C19 axial | 0.00
2: N5-N6-C7-C8 -98°; N6-C7-C8-C9 61°; C7-C8-C9-C10 -115°; C8-C9-C10-C11 -64°; C9 on C10 equatorial; C14 on C13 axial; C16 on C13 equatorial; C18 on C19 axial | 0.03
3: N5-N6-C7-C8 -37°; N6-C7-C8-C9 -55°; C7-C8-C9-C10 -58°; C8-C9-C10-C11 -48°; C9 on C10 equatorial; C14 on C13 axial; C16 on C13 equatorial; C18 on C19 axial | 0.57
4: N5-N6-C7-C8 47°; N6-C7-C8-C9 90°; C7-C8-C9-C10 -69°; C8-C9-C10-C11 -50°; C9 on C10 equatorial; C14 on C13 axial; C16 on C13 equatorial; C18 on C19 axial | 1.16
5: N5-N6-C7-C8 -72°; N6-C7-C8-C9 -62°; C7-C8-C9-C10 177°; C8-C9-C10-C11 66°; C9 on C10 equatorial; C14 on C13 axial; C16 on C13 equatorial; C18 on C19 axial | 1.68

## O=C1[C@H](CF)CC[C@@H]1C1CC1

1: C2-C3-C4-F5 -65°; C7-C8-C9-C10 161° | 0.00
2: C2-C3-C4-F5 -69°; C7-C8-C9-C10 -89° | 0.27
3: C2-C3-C4-F5 -64°; C7-C8-C9-C10 28° | 0.56
4: C2-C3-C4-F5 177°; C7-C8-C9-C10 155° | 0.73
5: C2-C3-C4-F5 176°; C7-C8-C9-C10 51° | 0.89

## COc1ccc([C@H]2C=CCC[C@H]2C(F)F)cc1

1: C1-O2-C3-C4 -2°; C5-C6-C7-C8 141°; C11-C12-C13-F14 -60° | 0.00
2: C1-O2-C3-C4 -1°; C5-C6-C7-C8 -38°; C11-C12-C13-F14 -60° | 0.02
3: C1-O2-C3-C4 0°; C5-C6-C7-C8 139°; C11-C12-C13-F14 45° | 2.40
4: C1-O2-C3-C4 -1°; C5-C6-C7-C8 -34°; C11-C12-C13-F14 65° | 2.67
5: C1-O2-C3-C4 0°; C5-C6-C7-C8 145°; C11-C12-C13-F14 64° | 2.79

## COc1ccc([C@H]2C=CCC[C@@H]2C(F)F)cc1

1: C1-O2-C3-C4 0°; C5-C6-C7-C8 129°; C11-C12-C13-F14 60° | 0.00
2: C1-O2-C3-C4 -1°; C5-C6-C7-C8 -51°; C11-C12-C13-F14 59° | 0.13
3: C1-O2-C3-C4 -1°; C5-C6-C7-C8 -29°; C11-C12-C13-F14 55° | 0.79
4: C1-O2-C3-C4 -2°; C5-C6-C7-C8 148°; C11-C12-C13-F14 53° | 0.93
5: C1-O2-C3-C4 1°; C5-C6-C7-C8 123°; C11-C12-C13-F14 -67° | 2.31